## Geometry and vibrations, calculated (isolated molecules, Å, at the energy minimum)

### C#Cc1ccc(Cc2ccccc2)cn1, C14H11N

Vibrational wavenumbers, cm⁻¹: 15, 23, 48, 96, 134, 212, 237, 275, 335, 384, 410, 419, 447, 505, 529, 543, 608, 628, 639, 657, 664, 708, 716, 761, 783, 828, 850, 860, 860, 920, 939, 963, 988, 996, 1006, 1019, 1044, 1050, 1100, 1147, 1173, 1196, 1200, 1221, 1232, 1251, 1266, 1314, 1325, 1342, 1365, 1420, 1482, 1490, 1512, 1534, 1600, 1634, 1641, 1654, 2170, 3035, 3078, 3155, 3169, 3170, 3182, 3186, 3196, 3208, 3211, 3464
Zero-point energy: 540.9 kJ/mol
Entropy at 298.15 K (vibrations below 60 cm^-1 counted as 60): 464.1 J/(mol K)
Rotational constants (GHz): 1.731, 0.274, 0.265

26
C#Cc1ccc(Cc2ccccc2)cn1 C14H11N
C 2.96 -2.51 -4.39
C 2.55 -1.85 -3.47
C 2.06 -1.10 -2.35
C 1.30 -1.74 -1.36
C 0.84 -0.99 -0.29
C 1.15 0.37 -0.22
C 0.71 1.23 0.93
C -0.72 0.98 1.36
C -1.77 1.32 0.51
C -3.09 1.08 0.89
C -3.37 0.48 2.11
C -2.32 0.12 2.96
C -1.00 0.37 2.58
C 1.90 0.90 -1.27
N 2.35 0.21 -2.31
H 3.32 -3.08 -5.22
H 1.09 -2.79 -1.45
H 0.24 -1.45 0.48
H 0.83 2.28 0.66
H 1.37 1.05 1.78
H -1.56 1.79 -0.44
H -3.90 1.36 0.23
H -4.39 0.29 2.40
H -2.53 -0.35 3.91
H -0.19 0.10 3.24
H 2.15 1.96 -1.26

### C=CS[C@H](C=C)c1ccccc1, C11H12S

Vibrational wavenumbers, cm⁻¹: 34, 54, 74, 82, 103, 158, 201, 256, 275, 338, 373, 409, 437, 521, 577, 605, 626, 675, 709, 740, 754, 804, 856, 858, 909, 929, 937, 966, 987, 992, 1006, 1013, 1019, 1050, 1053, 1096, 1147, 1173, 1196, 1201, 1240, 1286, 1297, 1320, 1340, 1368, 1421, 1457, 1489, 1532, 1633, 1633, 1652, 1682, 3071, 3143, 3149, 3165, 3166, 3175, 3178, 3189, 3198, 3208, 3238, 3245
Zero-point energy: 512.4 kJ/mol
Entropy at 298.15 K (vibrations below 60 cm^-1 counted as 60): 461.0 J/(mol K)
Rotational constants (GHz): 1.574, 0.466, 0.419

24
C=CS[C@H](C=C)c1ccccc1 C11H12S
C 0.35 -2.09 -3.79
C 0.24 -1.93 -2.46
S -0.55 -0.55 -1.74
C 0.39 -0.40 -0.17
C 0.25 -1.63 0.66
C 1.26 -2.46 0.92
C -0.13 0.84 0.53
C -1.47 0.93 0.91
C -1.93 2.07 1.57
C -1.06 3.11 1.86
C 0.28 3.02 1.49
C 0.74 1.89 0.82
H 0.77 -2.99 -4.19
H 0.00 -1.33 -4.48
H 0.59 -2.68 -1.77
H 1.44 -0.25 -0.43
H -0.75 -1.84 1.04
H 1.12 -3.34 1.53
H 2.25 -2.26 0.55
H -2.15 0.13 0.68
H -2.97 2.13 1.86
H -1.42 3.99 2.38
H 0.96 3.83 1.70
H 1.78 1.82 0.52

### C/C(O)=C\Oc1ccccc1, C9H10O2

Vibrational wavenumbers, cm⁻¹: 35, 48, 103, 159, 199, 286, 314, 347, 381, 420, 449, 479, 513, 589, 605, 632, 703, 767, 798, 837, 843, 868, 908, 980, 998, 1016, 1027, 1043, 1070, 1098, 1147, 1171, 1186, 1228, 1271, 1289, 1327, 1354, 1390, 1454, 1487, 1491, 1492, 1529, 1639, 1650, 1758, 3050, 3115, 3147, 3165, 3184, 3191, 3204, 3210, 3214, 3823
Zero-point energy: 446.7 kJ/mol
Entropy at 298.15 K (vibrations below 60 cm^-1 counted as 60): 418.7 J/(mol K)
Rotational constants (GHz): 3.065, 0.541, 0.497

21
C/C(O)=C\Oc1ccccc1 C9H10O2
C -0.13 0.36 -3.19
C 0.94 -0.35 -2.43
O 2.11 -0.44 -3.14
C 0.81 -0.87 -1.21
O -0.41 -0.87 -0.57
C -0.45 -0.34 0.70
C 0.56 0.47 1.21
C 0.43 0.97 2.51
C -0.69 0.69 3.27
C -1.70 -0.11 2.73
C -1.58 -0.62 1.45
H -0.36 -0.19 -4.10
H 0.22 1.35 -3.47
H -1.03 0.44 -2.58
H 2.75 -0.93 -2.62
H 1.62 -1.37 -0.69
H 1.43 0.71 0.62
H 1.22 1.60 2.91
H -0.79 1.09 4.27
H -2.58 -0.33 3.31
H -2.35 -1.25 1.02

### c1ccc(CS[C@]23CCCO[C@H]2CCCN3)cc1, C15H21NOS

Vibrational wavenumbers, cm⁻¹: 20, 51, 60, 78, 121, 148, 162, 188, 208, 223, 276, 297, 336, 345, 373, 396, 412, 413, 434, 477, 493, 519, 571, 582, 619, 627, 691, 709, 716, 744, 782, 788, 825, 848, 860, 864, 879, 892, 908, 932, 936, 960, 979, 988, 1006, 1018, 1019, 1046, 1049, 1082, 1096, 1105, 1130, 1134, 1145, 1165, 1173, 1178, 1198, 1198, 1221, 1225, 1228, 1244, 1268, 1291, 1301, 1312, 1332, 1360, 1360, 1368, 1371, 1387, 1398, 1403, 1407, 1417, 1467, 1476, 1488, 1488, 1495, 1504, 1504, 1511, 1520, 1530, 1631, 1651, 2965, 2995, 3005, 3037, 3049, 3050, 3052, 3054, 3085, 3088, 3092, 3100, 3103, 3104, 3107, 3169, 3176, 3188, 3196, 3208, 3554
Zero-point energy: 891.3 kJ/mol
Entropy at 298.15 K (vibrations below 60 cm^-1 counted as 60): 528.9 J/(mol K)
Rotational constants (GHz): 0.697, 0.282, 0.254

39
c1ccc(CS[C@]23CCCO[C@H]2CCCN3)cc1 C15H21NOS
C 1.64 -2.63 3.00
C 1.41 -1.34 3.45
C 1.65 -0.25 2.63
C 2.13 -0.44 1.33
C 2.36 0.73 0.42
S 0.89 1.73 0.05
C -0.29 0.52 -0.75
C 0.35 -0.13 -1.99
C 0.12 0.74 -3.23
C -1.38 0.85 -3.48
O -2.13 0.79 -2.28
C -1.45 1.43 -1.22
C -2.44 1.77 -0.11
C -2.85 0.56 0.71
C -1.59 -0.12 1.24
N -0.79 -0.53 0.10
C 2.38 -1.74 0.89
C 2.13 -2.83 1.71
H 1.44 -3.48 3.64
H 1.03 -1.18 4.45
H 1.45 0.75 2.97
H 3.04 1.45 0.88
H 2.83 0.40 -0.51
H 1.41 -0.31 -1.84
H -0.14 -1.09 -2.13
H 0.57 1.72 -3.06
H 0.61 0.30 -4.10
H -1.73 0.01 -4.08
H -1.61 1.78 -4.02
H -1.02 2.37 -1.59
H -3.30 2.25 -0.57
H -1.96 2.50 0.55
H -3.40 -0.15 0.09
H -3.49 0.87 1.54
H -1.84 -1.02 1.81
H -1.05 0.57 1.90
H -0.04 -1.15 0.37
H 2.76 -1.89 -0.12
H 2.32 -3.83 1.35

### OCOc1ccc2cc(O)cnc2c1, C10H9NO3

Vibrational wavenumbers, cm⁻¹: 50, 85, 114, 180, 194, 227, 286, 297, 347, 373, 402, 424, 432, 470, 480, 540, 576, 582, 641, 676, 685, 758, 783, 825, 866, 886, 902, 924, 966, 975, 1005, 1044, 1082, 1104, 1144, 1158, 1194, 1229, 1252, 1264, 1299, 1310, 1381, 1387, 1403, 1421, 1449, 1474, 1505, 1533, 1550, 1618, 1668, 1676, 3066, 3122, 3126, 3183, 3195, 3208, 3232, 3839, 3840
Zero-point energy: 466.0 kJ/mol
Entropy at 298.15 K (vibrations below 60 cm^-1 counted as 60): 440.5 J/(mol K)
Rotational constants (GHz): 1.857, 0.372, 0.315

23
OCOc1ccc2cc(O)cnc2c1 C10H9NO3
O 2.82 0.54 2.77
C 2.84 -0.76 2.26
O 1.57 -1.36 2.22
C 0.70 -0.93 1.26
C -0.47 -1.71 1.15
C -1.42 -1.41 0.22
C -1.25 -0.30 -0.65
C -2.20 0.06 -1.63
C -1.94 1.15 -2.42
O -2.84 1.51 -3.38
C -0.74 1.87 -2.22
N 0.16 1.56 -1.32
C -0.08 0.48 -0.53
C 0.90 0.16 0.45
H 2.54 0.50 3.68
H 3.26 -0.68 1.25
H 3.45 -1.42 2.87
H -0.59 -2.56 1.81
H -2.32 -2.01 0.13
H -3.11 -0.51 -1.76
H -2.51 2.29 -3.84
H -0.53 2.73 -2.85
H 1.76 0.80 0.54